Electron affinities of radicals (calculated, isolated molecules, 298.15 K, ±2 kJ/mol):

radical	anion	electron affinity (kJ/mol)
C#C[CH]C(=O)OCC(C)(C)C	C#C[CH-]C(=O)OCC(C)(C)C	203
[C]#CCC(=O)OCC(C)(C)C	[C-]#CCC(=O)OCC(C)(C)C	316